# Computed isomers of C6H12O2 (isolated molecules, 298.15 K, ±0.18 kcal/mol)

isomer: enthalpy above the lowest of these (kcal/mol)
OC[C@H]1CC[C@@H](O)C1: 0.0
OC[C@H]1CC[C@H](O)C1: 2.3